## Computed interaction energies (gas phase, molecules kept rigid in the shapes that they have in contact, zero with the same shapes far apart, from a machine-learned potential, ±0.1 kcal/mol)

### C[S@@](=O)CCCl and chlorobenzene, Clc1ccccc1, S···C

| distance (Å) | interaction energy (kcal/mol) |
| --- | --- |
| 3.11 | -3.1 |
| 3.31 | -5.8 |
| 3.51 | -6.4 |
| 3.71 | -6.0 |
| 3.91 | -5.3 |
| 4.21 | -4.1 |
| 4.51 | -3.1 |
| 5.01 | -1.9 |
| 5.51 | -1.2 |
| 6.51 | -0.5 |
| 7.51 | -0.3 |
| 9.51 | -0.1 |

### C#CC[S@@](C)=O and aniline, Nc1ccccc1, S···C

| distance (Å) | interaction energy (kcal/mol) |
| --- | --- |
| 2.93 | -4.7 |
| 3.13 | -8.5 |
| 3.33 | -9.3 |
| 3.53 | -8.8 |
| 3.73 | -7.8 |
| 4.03 | -6.1 |
| 4.33 | -4.6 |
| 4.83 | -2.9 |
| 5.33 | -1.8 |
| 6.33 | -0.8 |
| 7.33 | -0.4 |
| 9.33 | -0.2 |

### C=NCC(=C)C and ethanol, CCO, N···H

| distance (Å) | interaction energy (kcal/mol) |
| --- | --- |
| 1.52 | -2.9 |
| 1.72 | -7.2 |
| 1.92 | -8.1 |
| 2.12 | -7.6 |
| 2.32 | -6.6 |
| 2.62 | -5.0 |
| 2.92 | -3.7 |
| 3.42 | -2.2 |
| 3.92 | -1.3 |
| 4.92 | -0.6 |
| 5.92 | -0.3 |
| 7.92 | -0.1 |

### N#C[C@@H]1C=N1 and dimethyl ether, COC, C···O

| distance (Å) | interaction energy (kcal/mol) |
| --- | --- |
| 2.64 | -2.4 |
| 2.84 | -5.1 |
| 3.04 | -5.8 |
| 3.24 | -5.4 |
| 3.44 | -4.8 |
| 3.74 | -3.8 |
| 4.04 | -2.9 |
| 4.54 | -1.9 |
| 5.04 | -1.3 |
| 6.04 | -0.7 |
| 7.04 | -0.4 |
| 9.04 | -0.2 |

### acetamide, CC(N)=O and carbon dioxide, O=C=O, O···C

| distance (Å) | interaction energy (kcal/mol) |
| --- | --- |
| 2.35 | -1.8 |
| 2.55 | -4.5 |
| 2.75 | -5.1 |
| 2.95 | -4.8 |
| 3.15 | -4.1 |
| 3.45 | -3.1 |
| 3.75 | -2.2 |
| 4.25 | -1.3 |
| 4.75 | -0.7 |
| 5.75 | -0.3 |
| 6.75 | -0.1 |
| 8.75 | 0.0 |

### ethanol, CCO and dimethylamine, CNC, H···N

| distance (Å) | interaction energy (kcal/mol) |
| --- | --- |
| 1.50 | -2.8 |
| 1.70 | -7.4 |
| 1.90 | -8.4 |
| 2.10 | -7.9 |
| 2.30 | -6.8 |
| 2.60 | -5.1 |
| 2.90 | -3.8 |
| 3.40 | -2.2 |
| 3.90 | -1.4 |
| 4.90 | -0.6 |
| 5.90 | -0.3 |
| 7.90 | -0.1 |